Relaxed molecules, calculated positions (bohr). Atoms in the order of the SMILES, hydrogens last

## CC#C[C@@H](CN)C[C@@H]1CO1

Angles: C1–C2–C3 179°, C2–C3–C4 178°, C3–C4–C5 110°, C3–C4–C7 111°, C5–C4–C7 110°, C4–C5–N6 116°, C4–C7–C8 112°, C7–C8–C9 121°, C7–C8–O10 115°, C9–C8–O10 59°, C8–C9–O10 59°, C8–O10–C9 61°

Positions:
C1 -4.204 -5.199 -1.411
C2 -2.808 -2.861 -0.960
C3 -1.643 -0.928 -0.621
C4 -0.286 1.435 -0.127
C5 -2.021 3.331 1.226
N6 -4.359 3.958 -0.070
C7 2.108 0.964 1.434
C8 3.998 -0.630 0.058
C9 6.710 -0.192 0.316
O10 5.385 0.642 -1.890
H11 -6.222 -4.827 -1.533
H12 -3.607 -6.075 -3.173
H13 -3.893 -6.541 0.116
H14 0.283 2.254 -1.938
H15 -2.496 2.567 3.083
H16 -0.961 5.072 1.535
H17 -5.329 2.353 -0.451
H18 -3.977 4.776 -1.757
H19 2.980 2.779 1.886
H20 1.590 0.044 3.209
H21 3.372 -2.506 -0.479
H22 7.358 1.310 1.546
H23 8.025 -1.724 0.000

## [SiH3][C@@H]1CO1

Angles: Si1–C2–C3 121°, Si1–C2–O4 114°, C3–C2–O4 58°, C2–C3–O4 60°, C2–O4–C3 62°

Positions:
Si1 -0.736 0.669 -2.514
C2 -0.398 0.687 0.996
C3 1.293 -1.112 2.273
O4 -1.348 -1.577 2.218
H5 0.767 2.743 -3.620
H6 0.193 -1.786 -3.450
H7 -3.410 1.011 -3.219
H8 -0.833 2.396 2.047
H9 2.426 -2.403 1.158
H10 2.042 -0.624 4.113

## CC#Cc1ncccc1[Si](C)(C)C

Angles: C1–C2–C3 179°, C2–C3–C4 178°, C3–C4–N5 116°, C3–C4–C9 120°, N5–C4–C9 124°, C4–N5–C6 117°, N5–C6–C7 124°, C6–C7–C8 118°, C7–C8–C9 121°, C4–C9–C8 116°, C4–C9–Si10 123°, C8–C9–Si10 121°, C9–Si10–C11 107°, C9–Si10–C12 110°, C9–Si10–C13 110°, C11–Si10–C12 109°, C11–Si10–C13 109°, C12–Si10–C13 111°

Positions:
C1 -5.191 -3.111 -4.680
C2 -4.239 -1.288 -2.846
C3 -3.431 0.213 -1.328
C4 -2.405 1.967 0.473
N5 -3.975 3.820 1.212
C6 -3.095 5.486 2.879
C7 -0.670 5.398 3.877
C8 0.926 3.471 3.091
C9 0.099 1.676 1.339
Si10 2.252 -0.946 0.255
C11 5.346 -0.532 1.911
C12 0.904 -4.081 1.138
C13 2.785 -0.735 -3.225
H14 -6.271 -2.166 -6.151
H15 -3.635 -4.124 -5.569
H16 -6.416 -4.488 -3.765
H17 -4.396 6.963 3.436
H18 -0.055 6.799 5.229
H19 2.824 3.364 3.841
H20 6.232 1.273 1.452
H21 5.143 -0.645 3.961
H22 6.647 -2.024 1.334
H23 2.196 -5.594 0.594
H24 0.606 -4.206 3.174
H25 -0.904 -4.409 0.209
H26 1.026 -0.966 -4.268
H27 3.596 1.092 -3.732
H28 4.100 -2.203 -3.834

## C#CCCC(=O)ON=C

Angles: C1–C2–C3 178°, C2–C3–C4 111°, C3–C4–C5 110°, C4–C5–O6 125°, C4–C5–O7 118°, O6–C5–O7 117°, C5–O7–N8 114°, O7–N8–C9 109°

Positions:
C1 -4.231 5.686 -0.897
C2 -3.553 3.587 -1.457
C3 -2.676 1.045 -2.086
C4 -0.509 0.241 -0.364
C5 0.375 -2.374 -1.036
O6 -0.492 -3.657 -2.683
O7 2.331 -3.385 0.333
N8 3.250 -1.772 2.248
C9 5.051 -2.866 3.399
H10 -4.848 7.535 -0.420
H11 -2.067 0.983 -4.051
H12 -4.234 -0.291 -1.918
H13 1.075 1.546 -0.501
H14 -1.081 0.273 1.614
H15 5.698 -4.743 2.904
H16 5.912 -1.808 4.916